Acidities, calculated (gas phase, 298.15 K, from a machine-learned potential, ±0.02 eV)

NC(=O)CC(=O)C=CO

ion formed: atom; deprotonation enthalpy (eV)
- NC(=O)CC(=O)C=C[O-]: O; 14.314
- NC(=O)[CH-]C(=O)C=CO: C; 14.442

O=C(CO)C1CC1

- O=C([CH-]O)C1CC1: C; 15.718
- O=C(C[O-])C1CC1: O; 16.002
- O=C(CO)[C-]1CC1: C; 16.125

O=CC=COCC(=O)O

- O=CC=COCC(=O)[O-]: O; 14.260
- O=CC=CO[CH-]C(=O)O: C; 15.220

CC(=O)C=CC(C)(C)C

- [CH2-]C(=O)C=CC(C)(C)C: C; 15.822

C#CCC(=O)NCSC

- C#C[CH-]C(=O)NCSC: C; 15.204
- C#CCC(=O)[N-]CSC: N; 15.215
- [C-]#CCC(=O)NCSC: C; 15.831